# Tautomers (computed, isolated molecules, 298.15 K, from a machine-learned potential, ±0.02 eV)

tautomer A: tautomer B | ΔH (A to B) (eV) | ΔG (A to B) (eV)
CC(C)C1CC(=O)N(Cl)C1: CC(C)C1C=C(O)N(Cl)C1 | 0.938 | 0.938